# Spider of single atoms of C and N, C19N20, calculated

Start (Å):
N (1.65, 0.03, -0.06); C (1.06, 1.12, -0.02); N (-0.42, 1.41, -0.05); C (-1.31, 0.64, -0.01); N (-1.25, -0.57, -0.02); C (-0.40, -1.48, -0.05); N (0.87, -1.19, 0.03); C (2.83, 1.11, 0.74); N (3.93, 1.63, 1.24); C (4.87, 1.91, 0.15); N (5.75, 2.43, -1.12); C (1.06, 2.69, 0.75); N (1.66, 3.83, 1.21); C (1.96, 4.83, -0.05); N (2.43, 5.90, -1.11); C (-1.17, 2.72, 0.80); N (-1.79, 3.93, 1.31); C (-2.15, 4.85, 0.03); N (-2.46, 5.71, -1.13); C (-2.73, 1.05, 0.79); N (-3.97, 1.60, 1.28); C (-4.90, 1.89, 0.10); N (-5.66, 2.34, -0.97); C (-2.76, -1.17, 0.71); N (-3.97, -1.69, 1.31); C (-4.93, -1.96, 0.08); N (-5.78, -2.41, -1.00); C (-1.15, -2.82, 0.69); N (-1.68, -4.05, 1.30); C (-1.97, -4.88, 0.05); N (-2.25, -5.90, -1.01); C (1.01, -2.69, 0.64); N (1.73, -3.87, 1.28); C (2.05, -4.90, 0.12); N (2.40, -5.75, -1.08); C (2.79, -0.96, 0.69); N (3.98, -1.61, 1.20); C (4.86, -1.84, 0.04); N (5.71, -2.38, -0.95)

Relaxed: C13N14 and 3 C2N2
Energy released: 6298 kJ/mol, ±2%

Heated to 2200 K, 1.5 ps at each temperature: C11N12 and 4 C2N2

# Spring of single atoms of Cl and Na, Na16Cl8

Start (Å):
Na (3.53, 2.61, 0.59); Na (1.09, 4.07, 1.16); Na (-1.51, 4.05, 1.65); Cl (-3.66, 2.19, 2.32); Na (-4.37, -0.28, 2.92); Na (-3.15, -3.06, 3.57); Cl (-0.82, -4.35, 4.01); Cl (1.85, -3.89, 4.67); Na (3.78, -1.98, 5.29); Cl (4.28, 0.55, 5.87); Na (3.00, 3.16, 6.35); Na (0.51, 4.25, 7.01); Na (-2.27, 3.66, 7.56); Na (-4.01, 1.63, 8.13); Cl (-4.13, -1.22, 8.89); Cl (-2.56, -3.36, 9.20); Na (-0.02, -4.36, 9.90); Na (2.47, -3.54, 10.56); Na (4.11, -1.24, 11.10); Na (4.13, 1.41, 11.63); Na (2.28, 3.67, 12.26); Na (-0.27, 4.33, 12.75); Cl (-2.84, 3.19, 13.39); Cl (-4.36, 0.82, 14.00)

Relaxed: Na16Cl8
Energy released: 558 kcal/mol, ±2%

Relaxed positions (Å):
Na 0.93 1.50 4.21
Na 1.68 4.98 5.08
Na -1.45 3.69 6.07
Cl -3.96 3.38 6.70
Na -5.10 1.08 6.92
Na -3.11 -2.99 5.68
Cl -0.66 -3.24 4.86
Cl 2.27 -3.28 7.43
Na 1.80 -2.37 4.99
Cl 2.88 -0.27 3.95
Na 3.94 1.01 6.01
Na 1.37 2.46 7.76
Na -3.12 2.89 9.14
Na -4.30 -1.81 8.73
Cl -5.08 -1.41 6.21
Cl -2.66 -3.75 8.20
Na -0.23 -3.96 7.37
Na 3.19 -1.72 9.28
Na 4.27 -0.71 12.30
Na 4.39 1.49 9.56
Na 4.16 4.80 7.69
Na 1.01 5.93 8.35
Cl -0.72 3.88 8.81
Cl -4.43 0.68 9.47

Heated to 2200 K, 1.5 ps at each temperature: Na14Cl8 and Na2